Effects of one substituent (calculated, isolated molecules, 298.15 K, from a machine-learned potential, ±0.03 eV):

Bond dissociation enthalpy

substituent	molecule	product	bond dissociation enthalpy (eV)
dimethylamino	CN(C)c1cccc(OCCc2ccccc2)c1	CN(C)c1c[c]cc(OCCc2ccccc2)c1 + [H]	4.850
cyclopropyl	c1ccc(CCOc2cccc(C3CC3)c2)cc1	[c]1cc(OCCc2ccccc2)cc(C2CC2)c1 + [H]	4.867
ethyl	CCc1cccc(OCCc2ccccc2)c1	CCc1c[c]cc(OCCc2ccccc2)c1 + [H]	4.868
methyl	Cc1cccc(OCCc2ccccc2)c1	Cc1c[c]cc(OCCc2ccccc2)c1 + [H]	4.868
aminomethyl	NCc1cccc(OCCc2ccccc2)c1	NCc1c[c]cc(OCCc2ccccc2)c1 + [H]	4.870
mercapto	Sc1cccc(OCCc2ccccc2)c1	Sc1c[c]cc(OCCc2ccccc2)c1 + [H]	4.877
hydroxy	Oc1cccc(OCCc2ccccc2)c1	Oc1c[c]cc(OCCc2ccccc2)c1 + [H]	4.883
carbamoyl	NC(=O)c1cccc(OCCc2ccccc2)c1	NC(=O)c1c[c]cc(OCCc2ccccc2)c1 + [H]	4.885
bromo	Brc1cccc(OCCc2ccccc2)c1	Brc1c[c]cc(OCCc2ccccc2)c1 + [H]	4.886
acetyl	CC(=O)c1cccc(OCCc2ccccc2)c1	CC(=O)c1c[c]cc(OCCc2ccccc2)c1 + [H]	4.891
formyl	O=Cc1cccc(OCCc2ccccc2)c1	O=Cc1c[c]cc(OCCc2ccccc2)c1 + [H]	4.898
carboxy	O=C(O)c1cccc(OCCc2ccccc2)c1	O=C(O)c1c[c]cc(OCCc2ccccc2)c1 + [H]	4.899

substituent	molecule	product	bond dissociation enthalpy (eV)
cyclopropyl	CCc1ccc2ccc(C3CC3)cc2n1	CCc1ccc2c[c]c(C3CC3)cc2n1 + [H]	4.868
carbamoyl	CCc1ccc2ccc(C(N)=O)cc2n1	CCc1ccc2c[c]c(C(N)=O)cc2n1 + [H]	4.870
vinyl	C=Cc1ccc2ccc(CC)nc2c1	C=Cc1[c]cc2ccc(CC)nc2c1 + [H]	4.875
methyl	CCc1ccc2ccc(C)cc2n1	CCc1ccc2c[c]c(C)cc2n1 + [H]	4.892
methylthio	CCc1ccc2ccc(SC)cc2n1	CCc1ccc2c[c]c(SC)cc2n1 + [H]	4.928
acetamido	CCc1ccc2ccc(NC(C)=O)cc2n1	CCc1ccc2c[c]c(NC(C)=O)cc2n1 + [H]	4.928
ethynyl	C#Cc1ccc2ccc(CC)nc2c1	C#Cc1[c]cc2ccc(CC)nc2c1 + [H]	4.956
hydroxy	CCc1ccc2ccc(O)cc2n1	CCc1ccc2c[c]c(O)cc2n1 + [H]	4.959
methoxycarbonyl	CCc1ccc2ccc(C(=O)OC)cc2n1	CCc1ccc2c[c]c(C(=O)OC)cc2n1 + [H]	4.964
methoxy	CCc1ccc2ccc(OC)cc2n1	CCc1ccc2c[c]c(OC)cc2n1 + [H]	4.969
cyano	CCc1ccc2ccc(C#N)cc2n1	CCc1ccc2c[c]c(C#N)cc2n1 + [H]	4.983
formyl	CCc1ccc2ccc(C=O)cc2n1	CCc1ccc2c[c]c(C=O)cc2n1 + [H]	4.988

Proton affinity

substituent	molecule	product	proton affinity (eV)
nitro	O=[N+]([O-])c1cccc(CO)n1	O=[N+]([O-])c1cccc(CO)[nH+]1	9.318
carbamoyl	NC(=O)c1cccc(CO)n1	NC(=O)c1cccc(CO)[nH+]1	9.767
acetyl	CC(=O)c1cccc(CO)n1	CC(=O)c1cccc(CO)[nH+]1	9.836
H	OCc1ccccn1	OCc1cccc[nH+]1	9.866
methoxy	COc1cccc(CO)n1	COc1cccc(CO)[nH+]1	9.889
vinyl	C=Cc1cccc(CO)n1	C=Cc1cccc(CO)[nH+]1	9.970
methyl	Cc1cccc(CO)n1	Cc1cccc(CO)[nH+]1	10.012
amino	Nc1cccc(CO)n1	Nc1cccc(CO)[nH+]1	10.017
isopropyl	CC(C)c1cccc(CO)n1	CC(C)c1cccc(CO)[nH+]1	10.078
phenyl	OCc1cccc(-c2ccccc2)n1	OCc1cccc(-c2ccccc2)[nH+]1	10.093
tert-butyl	CC(C)(C)c1cccc(CO)n1	CC(C)(C)c1cccc(CO)[nH+]1	10.120
benzyl	OCc1cccc(Cc2ccccc2)n1	OCc1cccc(Cc2ccccc2)[nH+]1	10.195